Computed positions (pm) and forces (nN, ±0.014), a distorted molecule. Atoms in the order of the SMILES, hydrogens last

C/N=C(/CCl)C(=O)O

Energy above the relaxed shape: 50 zJ

14
positions, forces
C -208.6 -53.3 20.5 -1.181 -2.234 2.477
N -86.5 -34.7 99.1 1.553 1.090 -2.891
C 20.2 1.5 35.5 0.301 -0.477 2.830
C 144.9 22.6 119.1 -1.027 0.047 0.173
Cl 198.7 191.3 105.6 -0.022 0.701 0.013
C 39.2 23.6 -110.6 -6.963 1.412 -2.473
O -50.5 63.7 -186.0 2.099 -0.474 2.128
O 153.5 -13.6 -155.3 4.411 -0.617 -3.461
H -266.8 -130.6 76.8 0.499 1.075 -0.782
H -197.4 -88.9 -80.7 0.408 0.388 -0.463
H -265.8 38.3 25.3 -0.127 0.374 -0.337
H 119.5 3.0 223.3 0.361 -0.097 -0.382
H 228.9 -33.7 82.5 0.182 -0.749 0.108
H 157.7 4.4 -254.7 -0.494 -0.441 3.064